# Enthalpies of isomers of C6H11NO2 (calculated, gas phase, 298.15 K, ±0.8 kJ/mol)

isomer: ΔH relative to the lowest isomer listed (kJ/mol)
- CCC[C@H](O)[C@@H](O)C#N: 0.0
- CCC[C@H](O)[C@H](O)C#N: 0.1